Electron affinities of radicals (computed, isolated molecules, 298.15 K, machine-learned potential, ±0.6 kcal/mol):

radical: anion; electron affinity (kcal/mol)
- CC(=O)[CH]Oc1cccc(C2CC2)c1: CC(=O)[CH-]Oc1cccc(C2CC2)c1; 41.8
- CC(=O)[CH]Oc1cccc(C(F)(F)F)c1: CC(=O)[CH-]Oc1cccc(C(F)(F)F)c1; 51.2
- [CH2]C(=O)COc1cccc(C2CC2)c1: [CH2-]C(=O)COc1cccc(C2CC2)c1; 52.0
- CC(=O)[CH]Oc1cccc(C#N)c1: CC(=O)[CH-]Oc1cccc(C#N)c1; 52.4
- CC(=O)[CH]Oc1cccc(C(=O)O)c1: CC(=O)[CH-]Oc1cccc(C(=O)O)c1; 53.2
- [CH2]C(=O)COc1cccc(C(=O)O)c1: [CH2-]C(=O)COc1cccc(C(=O)O)c1; 54.1
- [CH2]C(=O)COc1cccc(C(F)(F)F)c1: [CH2-]C(=O)COc1cccc(C(F)(F)F)c1; 55.6
- [CH2]C(=O)COc1cccc(C#N)c1: [CH2-]C(=O)COc1cccc(C#N)c1; 58.0
- CC(=O)COc1cccc(C([O])=O)c1: CC(=O)COc1cccc(C(=O)[O-])c1; 87.1